Enthalpies of isomers of C14H24S (calculated, isolated molecules, 298.15 K, ±0.011 eV)

isomer: ΔH relative to the lowest isomer listed (eV)
C1CC[C@H]2[C@@H](C1)CSC[C@H]1CCCC[C@@H]12: 0.073
C1CC[C@H]2[C@H](C1)CSC[C@H]1CCCC[C@@H]12: 0.000
C1CC[C@H]2[C@H](C1)CSC[C@H]1CCCC[C@H]12: 0.241
C1CC[C@H]2[C@H](C1)CSC[C@@H]1CCCC[C@H]12: 0.005